## Calculated torsional energies (isolated molecules, the rest relaxed at each angle, atoms numbered as in the SMILES, hydrogens last, ±0.004 eV)

### COc1ccc([C@@H]2CO2)s1

| C5-C6-C7-C8 angle (degrees) | energy (eV) |
| --- | --- |
| 0 | 0.060 |
| 15 | 0.062 |
| 30 | 0.053 |
| 45 | 0.037 |
| 60 | 0.029 |
| 75 | 0.034 |
| 90 | 0.051 |
| 105 | 0.073 |
| 120 | 0.089 |
| 135 | 0.087 |
| 150 | 0.068 |
| 165 | 0.043 |
| 180 | 0.022 |
| 195 | 0.009 |
| 210 | 0.001 |
| 225 | 0.000 |
| 240 | 0.013 |
| 255 | 0.043 |
| 270 | 0.078 |
| 285 | 0.089 |
| 300 | 0.077 |
| 315 | 0.060 |
| 330 | 0.051 |
| 345 | 0.053 |

### CS(=O)(=O)CC(F)(F)F

| C1-S2-C5-C6 angle (degrees) | energy (eV) |
| --- | --- |
| 0 | 0.098 |
| 15 | 0.080 |
| 30 | 0.042 |
| 45 | 0.015 |
| 60 | 0.005 |
| 75 | 0.000 |
| 90 | 0.027 |
| 105 | 0.082 |
| 120 | 0.125 |
| 135 | 0.131 |
| 150 | 0.113 |
| 165 | 0.099 |
| 180 | 0.099 |
| 195 | 0.099 |
| 210 | 0.113 |
| 225 | 0.131 |
| 240 | 0.125 |
| 255 | 0.082 |
| 270 | 0.027 |
| 285 | 0.000 |
| 300 | 0.005 |
| 315 | 0.015 |
| 330 | 0.042 |
| 345 | 0.080 |

### C[C@@H](C#N)c1ccc(N)cc1

| C1-C2-C5-C6 angle (degrees) | energy (eV) |
| --- | --- |
| 0 | 0.055 |
| 15 | 0.056 |
| 30 | 0.056 |
| 45 | 0.043 |
| 60 | 0.019 |
| 75 | 0.005 |
| 90 | 0.004 |
| 105 | 0.012 |
| 120 | 0.026 |
| 135 | 0.047 |
| 150 | 0.061 |
| 165 | 0.063 |
| 180 | 0.061 |
| 195 | 0.060 |
| 210 | 0.058 |
| 225 | 0.041 |
| 240 | 0.018 |
| 255 | 0.004 |
| 270 | 0.000 |
| 285 | 0.005 |
| 300 | 0.019 |
| 315 | 0.041 |
| 330 | 0.055 |
| 345 | 0.056 |

### CCC(=N)N

| C1-C2-C3-N4 angle (degrees) | energy (eV) |
| --- | --- |
| 0 | 0.000 |
| 15 | 0.004 |
| 30 | 0.019 |
| 45 | 0.037 |
| 60 | 0.046 |
| 75 | 0.042 |
| 90 | 0.032 |
| 105 | 0.027 |
| 120 | 0.030 |
| 135 | 0.041 |
| 150 | 0.057 |
| 165 | 0.080 |
| 180 | 0.095 |
| 195 | 0.080 |
| 210 | 0.057 |
| 225 | 0.041 |
| 240 | 0.030 |
| 255 | 0.027 |
| 270 | 0.032 |
| 285 | 0.042 |
| 300 | 0.046 |
| 315 | 0.037 |
| 330 | 0.019 |
| 345 | 0.004 |